Conformers of CN(N)[C@H]1[C@H](C(=O)O)[C@@H](CN)CC[C@@H]1C(C)(C)CCO (computed, gas phase, atoms numbered as in the SMILES, hydrogens last, from a machine-learned potential, ±0.4 kJ/mol)

conformer: shape, ΔE (kJ/mol)
1: C1-N2-N3-H24 75°; C1-N2-C4-C5 87°; C4-C5-C6-O7 103°; C5-C6-O8-H28 179°; C5-C9-C10-N11 -63°; N2 on C4 equatorial; C6 on C5 equatorial; C10 on C9 equatorial; C15 on C14 equatorial, 0.0
2: C1-N2-N3-H24 -81°; C1-N2-C4-C5 -50°; C4-C5-C6-O7 97°; C5-C6-O8-H28 174°; C5-C9-C10-N11 -59°; N2 on C4 equatorial; C6 on C5 equatorial; C10 on C9 equatorial; C15 on C14 equatorial; hydrogen bond N3-H···O7 2.27 Å, 7.3
3: C1-N2-N3-H24 -85°; C1-N2-C4-C5 -52°; C4-C5-C6-O7 104°; C5-C6-O8-H28 174°; C5-C9-C10-N11 -62°; N2 on C4 equatorial; C6 on C5 equatorial; C10 on C9 equatorial; C15 on C14 equatorial, 8.5
4: C1-N2-N3-H24 82°; C1-N2-C4-C5 84°; C4-C5-C6-O7 -66°; C5-C6-O8-H28 179°; C5-C9-C10-N11 -178°; N2 on C4 equatorial; C6 on C5 equatorial; C10 on C9 equatorial; C15 on C14 equatorial, 8.8
5: C1-N2-N3-H24 -83°; C1-N2-C4-C5 84°; C4-C5-C6-O7 113°; C5-C6-O8-H28 180°; C5-C9-C10-N11 55°; N2 on C4 equatorial; C6 on C5 equatorial; C10 on C9 equatorial; C15 on C14 equatorial, 10.7